Reaction enthalpies from bond strengths, calculated (gas phase, 298.15 K, bond dissociation enthalpies in kJ/mol, ±2 kJ/mol)

C=Cc1ccc(S)o1 + [H][H] (hydrogen) → Sc1ccco1 (2-mercaptofuran) + C=C (ethylene): ΔH 0.5 kJ/mol
  broken: C-C in C=Cc1ccc(S)o1 526.9, H-H in [H][H] (hydrogen) 435.4
  formed: C-H in Sc1ccco1 (2-mercaptofuran) 499.7, C-H in C=C (ethylene) 462.1

CC#Cc1ccc(OC(C)=O)o1 + [H][H] (hydrogen) → C#Cc1ccc(OC(C)=O)o1 + C (methane): ΔH -31.6 kJ/mol
  broken: C-C in CC#Cc1ccc(OC(C)=O)o1 484.0, H-H in [H][H] (hydrogen) 435.4
  formed: C-H in C#Cc1ccc(OC(C)=O)o1 513.0, C-H in C (methane) 438.0

CC(=O)Cc1ccc(-c2ccc(N)cc2)o1 + O (water) → Nc1ccc(-c2ccc(O)o2)cc1 + CC(C)=O (acetone): ΔH 45.9 kJ/mol
  broken: C-C in CC(=O)Cc1ccc(-c2ccc(N)cc2)o1 445.5, O-H in O (water) 496.4
  formed: C-O in Nc1ccc(-c2ccc(O)o2)cc1 492.8, C-H in CC(C)=O (acetone) 403.2